Reaction enthalpies from bond strengths (calculated, isolated molecules, 298.15 K, bond dissociation enthalpies in kJ/mol, ±2 kJ/mol)

NCc1nc(CO)cs1 + O → OCO + NCc1nccs1: ΔH 35.2 kJ/mol
  broken: C-C in NCc1nc(CO)cs1 429.3, O-H in O 496.4
  formed: C-O in OCO 412.8, C-H in NCc1nccs1 477.7